Conformers, calculated (gas phase, atoms numbered as in the SMILES, hydrogens last, from a machine-learned potential, ±0.004 eV)

**O=C(/C=C(\O)C1CCC1)COc1ccccc1**

conformer	shape	relative energy (eV)
1	O1-C2-C3-C4 -1°; C3-C4-O5-H19 0°; C3-C4-C6-C7 13°; O1-C2-C10-O11 168°; C2-C10-O11-C12 -75°; hydrogen bond O5-H···O1 1.66 Å	0.000
2	O1-C2-C3-C4 -8°; C3-C4-O5-H19 0°; C3-C4-C6-C7 -5°; O1-C2-C10-O11 161°; C2-C10-O11-C12 -66°; hydrogen bond O5-H···O1 1.67 Å	0.016
3	O1-C2-C3-C4 0°; C3-C4-O5-H19 0°; C3-C4-C6-C7 8°; O1-C2-C10-O11 179°; C2-C10-O11-C12 -178°; hydrogen bond O5-H···O1 1.65 Å	0.039
4	O1-C2-C3-C4 -1°; C3-C4-O5-H19 0°; C3-C4-C6-C7 -119°; O1-C2-C10-O11 178°; C2-C10-O11-C12 -179°; hydrogen bond O5-H···O1 1.64 Å	0.039
5	O1-C2-C3-C4 0°; C3-C4-O5-H19 0°; C3-C4-C6-C7 -131°; O1-C2-C10-O11 -178°; C2-C10-O11-C12 179°; hydrogen bond O5-H···O1 1.63 Å	0.056

**C=C[C@H](OC(=O)Cc1ccc(F)cc1)C(C)(C)C**

conformer	shape	relative energy (eV)
1	C1-C2-C3-O4 -126°; C2-C3-O4-C5 128°; C3-O4-C5-O6 -3°; O4-C5-C7-C8 -72°; C5-C7-C8-C9 -84°	0.000
2	C1-C2-C3-O4 -124°; C2-C3-O4-C5 118°; C3-O4-C5-O6 -3°; O4-C5-C7-C8 -77°; C5-C7-C8-C9 -81°	0.001
3	C1-C2-C3-O4 -122°; C2-C3-O4-C5 102°; C3-O4-C5-O6 -4°; O4-C5-C7-C8 -70°; C5-C7-C8-C9 100°	0.004
4	C1-C2-C3-O4 3°; C2-C3-O4-C5 125°; C3-O4-C5-O6 -4°; O4-C5-C7-C8 -74°; C5-C7-C8-C9 95°	0.005
5	C1-C2-C3-O4 -117°; C2-C3-O4-C5 95°; C3-O4-C5-O6 -3°; O4-C5-C7-C8 -78°; C5-C7-C8-C9 101°	0.009

**Fc1ccc(CCC(F)F)cc1**

conformer	shape	relative energy (eV)
1	C4-C5-C6-C7 -104°; C5-C6-C7-C8 61°; C6-C7-C8-F9 61°	0.000
2	C4-C5-C6-C7 -89°; C5-C6-C7-C8 180°; C6-C7-C8-F9 -59°	0.017
3	C4-C5-C6-C7 -79°; C5-C6-C7-C8 -76°; C6-C7-C8-F9 -55°	0.086
4	C4-C5-C6-C7 -70°; C5-C6-C7-C8 -69°; C6-C7-C8-F9 -171°	0.092

**COc1ccc([C@H]2C[N@@]2CC(C)=O)cc1**

conformer	shape	relative energy (eV)
1	C1-O2-C3-C4 3°; C5-C6-C7-C8 -151°; C8-N9-C10-C11 160°; N9-C10-C11-C12 25°	0.000
2	C1-O2-C3-C4 -1°; C5-C6-C7-C8 -157°; C8-N9-C10-C11 155°; N9-C10-C11-C12 178°	0.011
3	C1-O2-C3-C4 -179°; C5-C6-C7-C8 -155°; C8-N9-C10-C11 156°; N9-C10-C11-C12 178°	0.015
4	C1-O2-C3-C4 -178°; C5-C6-C7-C8 23°; C8-N9-C10-C11 -92°; N9-C10-C11-C12 -31°	0.018
5	C1-O2-C3-C4 180°; C5-C6-C7-C8 -155°; C8-N9-C10-C11 -88°; N9-C10-C11-C12 -60°	0.020

**CNC(=O)[C@H](N)CC(=O)O**

conformer	shape	relative energy (eV)
1	C1-N2-C3-O4 -4°; N2-C3-C5-N6 -22°; C3-C5-N6-H16 162°; C3-C5-C7-C8 63°; C5-C7-C8-O9 13°; hydrogen bond N6-H···O9 2.24 Å	0.000
2	C1-N2-C3-O4 1°; N2-C3-C5-N6 -19°; C3-C5-N6-H16 163°; C3-C5-C7-C8 -168°; C5-C7-C8-O9 5°	0.017
3	C1-N2-C3-O4 -2°; N2-C3-C5-N6 -27°; C3-C5-N6-H16 159°; C3-C5-C7-C8 66°; C5-C7-C8-O9 98°; hydrogen bond O10-H···O4 1.85 Å	0.025
4	C1-N2-C3-O4 1°; N2-C3-C5-N6 -20°; C3-C5-N6-H16 -84°; C3-C5-C7-C8 -86°; C5-C7-C8-O9 -120°; hydrogen bond O10-H···O4 1.67 Å	0.033
5	C1-N2-C3-O4 5°; N2-C3-C5-N6 -153°; C3-C5-N6-H16 75°; C3-C5-C7-C8 -77°; C5-C7-C8-O9 -5°; hydrogen bond N2-H···O9 2.12 Å	0.063

**CS(=O)(=O)CNS(=O)(=O)C[N+](=O)[O-]**

conformer	shape	relative energy (eV)
1	C1-S2-C5-N6 -178°; S2-C5-N6-S7 -98°; C5-N6-S7-O8 -24°; N6-S7-C10-N11 69°; S7-C10-N11-O12 139°	0.000
2	C1-S2-C5-N6 -72°; S2-C5-N6-S7 109°; C5-N6-S7-O8 -150°; N6-S7-C10-N11 -73°; S7-C10-N11-O12 -121°	0.013
3	C1-S2-C5-N6 105°; S2-C5-N6-S7 -75°; C5-N6-S7-O8 -11°; N6-S7-C10-N11 69°; S7-C10-N11-O12 139°; hydrogen bond N6-H···O13 2.22 Å	0.030
4	C1-S2-C5-N6 66°; S2-C5-N6-S7 -146°; C5-N6-S7-O8 178°; N6-S7-C10-N11 -65°; S7-C10-N11-O12 65°	0.044
5	C1-S2-C5-N6 -73°; S2-C5-N6-S7 166°; C5-N6-S7-O8 8°; N6-S7-C10-N11 73°; S7-C10-N11-O12 -63°	0.056